# Isomers, computed (isolated molecules, 298.15 K)

## C7H10N4O (±0.02 eV)

isomer	relative enthalpy (eV)
CN(C)c1cnc(C(N)=O)nc1	1.097
CN(C)c1cc(N)nc(C=O)n1	1.083
CC(=O)Nc1cnc(CN)nc1	0.801
CN(C)c1cnc(C(N)=O)cn1	0.783
CC(=O)Nc1cnc(CN)cn1	0.734
CC(=O)c1nc(N)cc(CN)n1	0.728
CC(=O)Nc1ncc(CN)cn1	0.580
CN(C)c1ncc(C(N)=O)cn1	0.565
CC(=O)Nc1nccc(CN)n1	0.435
CC(=O)Nc1cc(CN)ncn1	0.384
CC(=O)Nc1ccnc(CN)n1	0.371
NCc1cc(N)nc(C(N)=O)c1	0.000

## C13H23N3O3S (±0.013 eV)

isomer	relative enthalpy (eV)
CC[C@@]1(C)[C@@H](C#N)[C@@H](NC(C)=O)CS[C@@]1(O)N(C)CO	0.076
CC[C@@]1(C)[C@@H](C#N)[C@H](NC(C)=O)CS[C@]1(O)N(C)CO	0.075
CC[C@@]1(C)[C@@H](C#N)[C@@H](NC(C)=O)CS[C@]1(O)N(C)CO	0.043
CC[C@@]1(C)[C@@H](C#N)[C@H](NC(C)=O)CS[C@@]1(O)N(C)CO	0.000

## C9H9F3N2O2S (±0.03 eV)

isomer	relative enthalpy (eV)
COc1ccc(NC(=S)NOC(F)(F)F)cc1	2.055
CC(C)/C(=C/C(F)(F)F)c1snnc1C(=O)O	1.006
C[S@@](=O)NC(=O)Nc1ccc(C(F)(F)F)cc1	0.000

## C5H2N6O3 (±0.03 eV)

isomer	relative enthalpy (eV)
O=C(Oc1nnno1)c1ccnnn1	0.670
O=C(Oc1nnno1)c1cnncn1	0.000